Geometry, computed (gas phase, Å, at the energy minimum)

19
C5H11PS2
H 1.648 -0.476 1.266
C 1.585 -0.502 0.176
H 0.661 -3.031 -2.378
H -1.682 2.563 -0.763
H -0.992 2.712 0.862
H -2.044 -0.034 2.296
S 1.016 -2.175 -0.216
H 0.157 -1.331 -2.307
S 1.165 1.746 -1.304
C 0.925 -2.043 -2.009
P -1.121 0.377 0.113
H -0.666 -1.090 2.000
H 2.576 -0.331 -0.240
C -1.032 -0.072 1.893
H -2.665 2.134 0.645
H 1.888 -1.750 -2.420
C 0.639 0.568 -0.307
C -1.656 2.123 0.230
H -0.403 0.613 2.462
SMILES: CSCC(=S)P(C)C

13
C3H5NO2S2
C 0.592 -0.674 0.740
O 0.792 -0.051 -2.687
H -1.643 1.129 -0.093
O 2.348 -0.846 -1.392
H -0.064 -1.160 1.456
H -1.732 0.842 1.666
H 1.626 -0.969 0.903
N 1.187 -0.585 -1.673
S 0.548 1.127 0.939
S -1.209 -1.668 -1.131
C 0.164 -1.005 -0.644
C -1.231 1.398 0.877
H -1.377 2.463 1.040
SMILES: CSCC(=S)[N+](=O)[O-]

22
C10H9NS2
N -3.960 -1.518 -3.662
C 1.967 1.039 0.544
C -3.207 -1.097 -2.889
H -3.796 0.158 -0.608
H 3.188 -1.631 2.841
H -0.551 -1.197 -3.055
H 2.490 1.766 1.160
C -0.002 -0.186 -1.243
H 3.329 0.132 3.004
C 2.732 -0.677 2.588
C -0.903 -0.698 -2.163
C -2.273 -0.573 -1.935
H 1.724 -0.642 2.995
S 0.043 1.597 2.359
H 1.052 -0.315 -1.432
H -2.176 1.058 1.031
C -0.447 0.452 -0.079
S 2.717 -0.597 0.791
C 0.509 1.020 0.903
C -1.827 0.565 0.136
H 2.125 1.282 -0.506
C -2.734 0.062 -0.779
SMILES: CSCC(=S)c1ccc(C#N)cc1